# Electron affinities of radicals, calculated (isolated molecules, 298.15 K, ±0.5 kcal/mol)

radical	anion	electron affinity (kcal/mol)
C=C(CC[O])COC=CP(C)C	C=C(CC[O-])COC=CP(C)C	52.8